## Computed bonds broken and formed (isolated molecules, 298.15 K, bond dissociation enthalpies in kcal/mol, ±0.6 kcal/mol)

NCC1CC(c2ccccc2)C(=O)O1 + chlorine (ClCl) -> NCC1(Cl)CC(c2ccccc2)C(=O)O1 + hydrogen chloride (Cl); broken C-H in NCC1CC(c2ccccc2)C(=O)O1 97.3, Cl-Cl in chlorine (ClCl) 57.8; formed C-Cl in NCC1(Cl)CC(c2ccccc2)C(=O)O1 85.6, H-Cl in hydrogen chloride (Cl) 103.0; ΔH 155.1 - 188.6 = -33.5 kcal/mol